(KF)3 clusters by shape (machine-learned potential, ±1.7 kJ/mol), calculated:

| shape | neighbours per atom | length × width × height (Å) | energy above the lowest (kJ/mol) |
| --- | --- | --- | --- |
| chain | 1.7 | 11.7 × 0.0 × 0.0 | 159 |
| flat ring | 2.0 | 4.7 × 4.2 × 0.0 | 0 |

Lowest (Å):
atom,x,y,z
K,-0.276,-3.404,7.069
F,1.312,-1.866,7.895
K,-0.962,-0.720,3.932
F,0.652,0.693,4.914
K,1.843,0.201,6.891
F,-1.358,-2.743,5.079